**Calculated geometry (gas phase, Å, at the energy minimum)**

COC(=O)c1nncc2cnnc(NS(=O)(=O)c3cc[nH]n3)c12, C11H9N7O4S:

32
C11H9N7O4S
N -1.38 -2.61 1.72
S -1.74 -1.54 -0.70
C -1.29 -2.81 0.41
C -2.44 4.03 -0.61
C 3.25 -0.35 -0.55
C 0.80 2.37 -0.14
H -0.64 -4.49 -0.90
N 1.57 3.44 -0.12
O -1.34 2.20 0.91
C -0.65 2.71 0.05
O -1.07 3.64 -0.79
H -2.58 4.45 0.38
C 2.67 0.93 -0.36
H 4.32 -0.47 -0.64
N 2.53 -1.44 -0.64
C 1.29 1.04 -0.26
H -0.97 -3.88 3.24
H -3.09 3.17 -0.74
O -3.05 -1.09 -0.40
N 1.18 -1.36 -0.53
H -2.62 4.78 -1.38
C -0.82 -4.09 0.08
N -0.80 -0.24 -0.30
C -0.64 -4.69 1.30
N -0.98 -3.77 2.24
C 3.44 2.12 -0.30
N 2.92 3.32 -0.18
H 4.52 2.08 -0.35
H -0.30 -5.67 1.58
H -1.27 0.42 0.31
C 0.58 -0.21 -0.35
O -1.37 -1.99 -2.00

Rotational constants (GHz): 0.390, 0.190, 0.146

COC(=O)c1nncc2nc(/C=N\O)c(N)nc12, C9H8N6O3:

26
C9H8N6O3
H 1.39 -1.52 3.93
H 0.36 2.35 -4.10
C -1.43 1.16 -0.70
H 2.66 -1.21 -0.76
N 0.55 -0.17 -0.29
H -2.73 0.63 2.76
H 2.73 -2.25 0.59
C 1.21 -0.92 0.57
O 1.83 -3.70 1.61
C -1.11 0.13 1.42
C -0.62 0.34 0.13
N 1.91 -3.12 2.89
C 0.68 -1.18 1.89
O -1.00 0.47 -2.94
C -2.33 0.76 1.77
N 2.44 -1.36 0.21
H -0.34 3.97 -3.85
C -0.52 2.91 -3.79
C 1.38 -1.96 2.94
N -2.55 1.72 -0.31
H -1.36 2.62 -4.42
N -0.43 -0.63 2.31
O -0.82 2.65 -2.42
N -3.01 1.52 0.95
H 2.18 -4.58 1.76
C -1.06 1.37 -2.14

Rotational constants (GHz): 0.814, 0.261, 0.209